**Computed bond strengths (isolated molecules, 298.15 K, machine-learned potential, ±2 kJ/mol)**

NC1CCOCC1:

bond: radicals formed; bond dissociation enthalpy (kJ/mol)
C-H: NC1[CH]COCC1 + [H]; 423
N-H: [NH]C1CCOCC1 + [H]; 422
C-H: NC1C[CH]OCC1 + [H]; 401
C-H: N[C]1CCOCC1 + [H]; 381
C-N: [NH2] + [CH]1CCOCC1; 362

CN(C)N1CCCC1:

C-H: CN(C)N1C[CH]CC1 + [H]; 408
C-H: [CH2]N(C)N1CCCC1 + [H]; 387
C-H: CN(C)N1[CH]CCC1 + [H]; 379
C-N: [CH3] + C[N]N1CCCC1; 260
N-N: C[N]C + C1CC[N]C1; 225

COCCO:

O-H: COCC[O] + [H]; 447
C-H: [CH2]OCCO + [H]; 404
C-O: [CH2]COC + [OH]; 402
C-H: CO[CH]CO + [H]; 401
C-H: COC[CH]O + [H]; 398
C-O: C[O] + [CH2]CO; 366
C-C: [CH2]OC + [CH2]O; 356
C-O: [CH3] + [O]CCO; 353

C#CCC1C=CCC=C1:

C-H: [C]#CCC1C=CCC=C1 + [H]; 557
C-C: [C]#C + [CH2]C1C=CCC=C1; 528
C-H: C#CCC1[C]=CCC=C1 + [H]; 463
C-H: C#CCC1C=[C]CC=C1 + [H]; 459
C-H: C#C[CH]C1C=CCC=C1 + [H]; 375
C-H: C#CCC1C=C[CH]C=C1 + [H]; 317
C-H: C#CC[C]1C=CCC=C1 + [H]; 317
C-C: C#C[CH2] + [CH]1C=CCC=C1; 227

C1=CC(C2CO2)CCC1:

C-H: [C]1=CCCCC1C1CO1 + [H]; 459
C-H: [C]1=CC(C2CO2)CCC1 + [H]; 457
C-H: [CH]1OC1C1C=CCCC1 + [H]; 434
C-H: C1=CC([C]2CO2)CCC1 + [H]; 430
C-H: [CH]1CCC=CC1C1CO1 + [H]; 415
C-H: [CH]1CC=CC(C2CO2)C1 + [H]; 413
C-H: [CH]1C=CC(C2CO2)CC1 + [H]; 351
C-H: C1=C[C](C2CO2)CCC1 + [H]; 340
C-C: [CH]1C=CCCC1 + [CH]1CO1; 336

N#CCC1C=C1[N+](=O)[O-]:

C-C: [C]#N + [CH2]C1C=C1[N+](=O)[O-]; 484
C-H: N#CCC1[C]=C1[N+](=O)[O-] + [H]; 476
C-H: N#C[CH]C1C=C1[N+](=O)[O-] + [H]; 379
C-H: N#CC[C]1C=C1[N+](=O)[O-] + [H]; 378
C-C: [CH2]C#N + O=[N+]([O-])C1=C[CH]1; 308
C-N: N#CCC1[C]=C1 + O=[N+][O-]; 253

NC(=O)CCl:

N-H: [NH]C(=O)CCl + [H]; 481
C-N: [NH2] + O=[C]CCl; 420
C-H: NC(=O)[CH]Cl + [H]; 390
C-C: N[C]=O + [CH2]Cl; 355
C-Cl: [CH2]C(N)=O + [Cl]; 336

C=CCC(C)=CB(O)O:

B-O: C=CCC(C)=C[B]O + [OH]; 623
C-B: [CH]=C(C)CC=C + O[B]O; 486
O-H: C=CCC(C)=CB([O])O + [H]; 484
C-H: [CH]=CCC(C)=CB(O)O + [H]; 465
C-H: C=[C]CC(C)=CB(O)O + [H]; 448
C-H: C=CCC(C)=[C]B(O)O + [H]; 436
C-C: C=CC[C]=CB(O)O + [CH3]; 409
C-H: [CH2]C(=CB(O)O)CC=C + [H]; 366
C-C: [CH]=C + [CH2]C(C)=CB(O)O; 361
C-C: [CH2]C=C + C[C]=CB(O)O; 338
C-H: C=C[CH]C(C)=CB(O)O + [H]; 320